# Computed reaction thermochemistry (isolated molecules, 298.15 K, ±0.8 kcal/mol)

| reaction | type | heat of reaction (kcal/mol) |
| --- | --- | --- |
| C=CC(NC=CCC#N)C(F)F + BrBr (bromine) → N#CCC=CNC(C(F)F)C(Br)CBr | addition of bromine to the C=C bond | -27.2 |
| C=CC(NC=CCC#N)C(F)F + Cl (hydrogen chloride) → N#CCC=CNC(CCCl)C(F)F | addition of hydrogen chloride to the C=C bond | -14.0 |
| C=CC(NC=CCC(C)=O)C(=O)O + C (methane) → C=CC(C)NC=CCC(C)=O + O=CO (formic acid) | exchange of groups with methane | 9.3 |
| C=CC(NC=CCC(C)=O)C(=O)O + BrBr (bromine) → CC(=O)CC=CNC(C(=O)O)C(Br)CBr | addition of bromine to the C=C bond | -26.7 |
| C=CC(NC=CCC(C)=O)C(C)=O + Cl (hydrogen chloride) → CC(=O)CC=CNC(C(C)=O)C(C)Cl | addition of hydrogen chloride to the C=C bond | -16.1 |
| C=CC(NC=CCC(C)=O)C(C)=O + C (methane) → C=CNC(C=C)C(C)=O + CCC(C)=O (2-butanone) | exchange of groups with methane | 3.3 |